Calculated heats of reaction (gas phase, 298.15 K, ±0.02 eV)

reaction	type	ΔH (eV)
C=C(C1CO1)S(C)(=O)=O + O (water) → C=C(C(O)CO)S(C)(=O)=O	opening of the epoxide with water	-1.090
C=C(C1CO1)S(C)(=O)=O + [H][H] (hydrogen) → CC(C1CO1)S(C)(=O)=O	hydrogenation of the C=C bond	-1.459
C=C(C1CO1)S(C)(=O)=O + C=CC=C (1,3-butadiene) → CS(=O)(=O)C1(C2CO2)CC=CCC1	Diels-Alder reaction with 1,3-butadiene	-1.900
C=C(C1CO1)S(C)(=O)=O + Br (hydrogen bromide) → CS(=O)(=O)C(CBr)C1CO1	addition of hydrogen bromide to the C=C bond	-0.653
C=C(C1CO1)S(C)(=O)=O + Cl (hydrogen chloride) → CS(=O)(=O)C(CCl)C1CO1	addition of hydrogen chloride to the C=C bond	-0.678
C=C(C1CO1)S(C)(=O)=O + C (methane) → C=CS(C)(=O)=O + CC1CO1 (methyloxirane)	exchange of groups with methane	0.210
C=C(C1CO1)S(C)(=O)=O + O (water) → CS(=O)(=O)C(CO)C1CO1	addition of water to the C=C bond	-0.536
C=C(C1CO1)S(C)(=O)=O + BrBr (bromine) → CS(=O)(=O)C(Br)(CBr)C1CO1	addition of bromine to the C=C bond	-1.089
C=C(C1CO1)[N+](=O)[O-] + C (methane) → C=C[N+](=O)[O-] + CC1CO1 (methyloxirane)	exchange of groups with methane	0.191
C=C(C1CO1)[N+](=O)[O-] + Br (hydrogen bromide) → CC(Br)(C1CO1)[N+](=O)[O-]	addition of hydrogen bromide to the C=C bond	-0.611
C=C(C1CO1)[N+](=O)[O-] + 3 [H][H] (hydrogen) → C=C(N)C1CO1 + 2 O (water)	reduction of the nitro group with hydrogen	-4.923
C=C(C1CO1)[N+](=O)[O-] + ClCl (chlorine) → C=C(C1OC1Cl)[N+](=O)[O-] + Cl (hydrogen chloride)	chlorination of a saturated carbon	-1.274
C=C(C1CO1)[N+](=O)[O-] + O (water) → C=C(C(O)CO)[N+](=O)[O-]	opening of the epoxide with water	-0.974
C=C(C1CO1)[N+](=O)[O-] + [H][H] (hydrogen) → CC(C1CO1)[N+](=O)[O-]	hydrogenation of the C=C bond	-1.380
C=C(C1CO1)[N+](=O)[O-] + ClCl (chlorine) → C=C([N+](=O)[O-])C1(Cl)CO1 + Cl (hydrogen chloride)	chlorination of a saturated carbon	-1.185
C=C(C1CO1)[N+](=O)[O-] + O (water) → CC(O)(C1CO1)[N+](=O)[O-]	addition of water to the C=C bond	-0.827
C=C(CC#N)C1CO1 + ClCl (chlorine) → C=C(CC#N)C1OC1Cl + Cl (hydrogen chloride)	chlorination of a saturated carbon	-1.299
C=C(CC#N)C1CO1 + O (water) → C=C(CC#N)C(O)CO	opening of the epoxide with water	-0.966
C=C(CC#N)C1CO1 + BrBr (bromine) → N#CCC(Br)(CBr)C1CO1	addition of bromine to the C=C bond	-1.136
C=C(CC#N)C1CO1 + O (water) → N#CCC(CO)C1CO1	addition of water to the C=C bond	-0.395
C=C(CC#N)C1CO1 + C=CC=C (1,3-butadiene) → N#CCC1(C2CO2)CC=CCC1	Diels-Alder reaction with 1,3-butadiene	-1.792
C=C(CC#N)C1CO1 + Cl (hydrogen chloride) → CC(Cl)(CC#N)C1CO1	addition of hydrogen chloride to the C=C bond	-0.714
C=C(CC#N)C1CO1 + C (methane) → C=CC1CO1 (vinyloxirane) + CCC#N	exchange of groups with methane	0.161
C=C(CC#N)C1CO1 + O (water) → C=C(CC(N)=O)C1CO1	addition of water to the C≡N bond	-0.794
C=C(CC(=O)O)C1CO1 + CN (methylamine) → C=C(CC(=O)NC)C1CO1 + O (water)	condensation of the acid with methylamine	-0.388
C=C(CC(=O)O)C1CO1 + O (water) → CC(O)(CC(=O)O)C1CO1	addition of water to the C=C bond	-0.662
C=C(CC(=O)O)C1CO1 → C=C(C)C1CO1 (isopropenyloxirane) + O=C=O (carbon dioxide)	loss of carbon dioxide	-0.344
C=C(CC(=O)O)C1CO1 + Br (hydrogen bromide) → CC(Br)(CC(=O)O)C1CO1	addition of hydrogen bromide to the C=C bond	-0.746
C=C(CC(=O)O)C1CO1 + C=CC=C (1,3-butadiene) → O=C(O)CC1(C2CO2)CC=CCC1	Diels-Alder reaction with 1,3-butadiene	-1.695
C=C(CC(=O)O)C1CO1 + Cl (hydrogen chloride) → CC(Cl)(CC(=O)O)C1CO1	addition of hydrogen chloride to the C=C bond	-0.667
C=C(CC(=O)O)C1CO1 + C (methane) → C=CCC(=O)O + CC1CO1 (methyloxirane)	exchange of groups with methane	0.228
C=C(CC(=O)O)C1CO1 + BrBr (bromine) → O=C(O)CC(Br)(CBr)C1CO1	addition of bromine to the C=C bond	-1.168
C=C(CN)C1CO1 + [H][H] (hydrogen) → CC(CN)C1CO1	hydrogenation of the C=C bond	-1.279
C=C(CN)C1CO1 + Cl (hydrogen chloride) → NCC(CCl)C1CO1	addition of hydrogen chloride to the C=C bond	-0.602
C=C(CN)C1CO1 + C (methane) → C=CCN + CC1CO1 (methyloxirane)	exchange of groups with methane	0.225
C=C(CN)C1CO1 + C=CC=C (1,3-butadiene) → NCC1(C2CO2)CC=CCC1	Diels-Alder reaction with 1,3-butadiene	-1.675
C=C(CN)C1CO1 + BrBr (bromine) → NCC(Br)(CBr)C1CO1	addition of bromine to the C=C bond	-1.244
C=C(CN)C1CO1 + O (water) → NCC(CO)C1CO1	addition of water to the C=C bond	-0.416
C=C(CN)C1CO1 + O (water) → CC(O)(CN)C1CO1	addition of water to the C=C bond	-0.719
C=C(CN)C1CO1 + C (methane) → C=CC1CO1 (vinyloxirane) + CCN (ethylamine)	exchange of groups with methane	0.225
C=C(CO)C1CO1 + O (water) → CC(O)(CO)C1CO1	addition of water to the C=C bond	-0.690
C=C(CO)C1CO1 + ClCl (chlorine) → C=C(C(O)Cl)C1CO1 + Cl (hydrogen chloride)	chlorination of a saturated carbon	-1.401
C=C(CO)C1CO1 + Br (hydrogen bromide) → CC(Br)(CO)C1CO1	addition of hydrogen bromide to the C=C bond	-0.835
C=C(CO)C1CO1 + [H][H] (hydrogen) → CC(CO)C1CO1	hydrogenation of the C=C bond	-1.286
C=C(CO)C1CO1 + O (water) → OCC(CO)C1CO1	addition of water to the C=C bond	-0.327
C=C(CO)C1CO1 + C (methane) → C=CCO (allyl alcohol) + CC1CO1 (methyloxirane)	exchange of groups with methane	0.281
C=C(CO)C1CO1 + BrBr (bromine) → OCC(Br)(CBr)C1CO1	addition of bromine to the C=C bond	-1.152
C=C(CO)C1CO1 + Cl (hydrogen chloride) → OCC(CCl)C1CO1	addition of hydrogen chloride to the C=C bond	-0.561
C=C(Cc1ccccc1)C1CO1 + BrBr (bromine) → BrCC(Br)(Cc1ccccc1)C1CO1	addition of bromine to the C=C bond	-1.179
C=C(Cc1ccccc1)C1CO1 + ClCl (chlorine) → C=C(Cc1ccccc1Cl)C1CO1 + Cl (hydrogen chloride)	chlorination of the aromatic ring	-1.279
C=C(Cc1ccccc1)C1CO1 + Br (hydrogen bromide) → BrCC(Cc1ccccc1)C1CO1	addition of hydrogen bromide to the C=C bond	-0.696
C=C(Cc1ccccc1)C1CO1 + ClCl (chlorine) → C=C(Cc1cccc(Cl)c1)C1CO1 + Cl (hydrogen chloride)	chlorination of the aromatic ring	-1.279
C=C(Cc1ccccc1)C1CO1 + C=CC=C (1,3-butadiene) → C1=CCC(Cc2ccccc2)(C2CO2)CC1	Diels-Alder reaction with 1,3-butadiene	-1.713
C=C(Cc1ccccc1)C1CO1 + O[N+](=O)[O-] (nitric acid) → C=C(Cc1ccc([N+](=O)[O-])cc1)C1CO1 + O (water)	nitration of the aromatic ring with nitric acid	-1.325
C=C(Cc1ccccc1)C1CO1 + [H][H] (hydrogen) → CC(Cc1ccccc1)C1CO1	hydrogenation of the C=C bond	-1.282
C=C(Cc1ccccc1)C1CO1 + Cl (hydrogen chloride) → CC(Cl)(Cc1ccccc1)C1CO1	addition of hydrogen chloride to the C=C bond	-0.731
C=C(F)C1CO1 + O (water) → C=C(F)C(O)CO	opening of the epoxide with water	-1.008
C=C(F)C1CO1 + [H][H] (hydrogen) → CC(F)C1CO1	hydrogenation of the C=C bond	-1.331
C=C(F)C1CO1 + Br (hydrogen bromide) → FC(CBr)C1CO1	addition of hydrogen bromide to the C=C bond	-0.639
C=C(F)C1CO1 + Cl (hydrogen chloride) → CC(F)(Cl)C1CO1	addition of hydrogen chloride to the C=C bond	-0.790
C=C(F)C1CO1 + Cl (hydrogen chloride) → FC(CCl)C1CO1	addition of hydrogen chloride to the C=C bond	-0.542
C=C(F)C1CO1 + Br (hydrogen bromide) → CC(F)(Br)C1CO1	addition of hydrogen bromide to the C=C bond	-0.823
C=C(F)C1CO1 + O (water) → CC(O)(F)C1CO1	addition of water to the C=C bond	-1.043
C=C(F)C1CO1 + C (methane) → C=CF + CC1CO1 (methyloxirane)	exchange of groups with methane	0.226